## Calculated reaction enthalpies from bond strengths (isolated molecules, 298.15 K, bond dissociation enthalpies in kcal/mol, machine-learned potential, ±0.5 kcal/mol)

C#CC=CCC(N)=O + Cl (hydrogen chloride) -> NC(=O)CCl + C#CC=C (vinylacetylene): ΔH 10.9 kcal/mol
  broken: C-C in C#CC=CCC(N)=O 101.1, Cl-H in Cl (hydrogen chloride) 103.0
  formed: C-Cl in NC(=O)CCl 80.2, C-H in C#CC=C (vinylacetylene) 113.0

C=CC(=O)OCc1ccc(F)cc1 + ClCl (chlorine) -> C=CC(=O)OCCl + Fc1ccc(Cl)cc1: ΔH -18.7 kcal/mol
  broken: C-C in C=CC(=O)OCc1ccc(F)cc1 102.4, Cl-Cl in ClCl (chlorine) 57.8
  formed: C-Cl in C=CC(=O)OCCl 81.9, C-Cl in Fc1ccc(Cl)cc1 97.0

CC(C)(Br)CBr + BrBr (bromine) -> CC(Br)(Br)CBr + CBr (bromomethane): ΔH 1.0 kcal/mol
  broken: C-C in CC(C)(Br)CBr 86.3, Br-Br in BrBr (bromine) 46.0
  formed: C-Br in CC(Br)(Br)CBr 61.1, C-Br in CBr (bromomethane) 70.2